Calculated positions (bohr), relaxed molecules. Atoms in the order of the SMILES, hydrogens last

atom  x (bohr)  y (bohr)  z (bohr)
C1    1.164     -4.181    4.118
C2    1.053     -1.878    3.117
C3    -1.110    -0.965    1.547
C4    -2.414    1.317     2.690
O5    -3.508    0.577     4.993
C6    -4.701    2.624     6.206
O7    -0.273    -0.117    -0.873
C8    0.592     -1.987    -2.428
C9    1.452     -1.502    -4.745
C10   1.649     1.069     -5.903
C11   4.373     1.743     -6.576
H12   -0.355    -5.523    3.839
H13   2.748     -4.778    5.260
H14   2.574     -0.536    3.405
H15   -2.496    -2.482    1.319
H16   -3.851    2.003     1.369
H17   -1.028    2.831     2.981
H18   -5.505    1.915     7.956
H19   -3.346    4.125     6.636
H20   -6.211    3.411     5.031
H21   0.532     -3.880    -1.658
H22   2.086     -3.112    -5.835
H23   0.494     1.140     -7.614
H24   0.875     2.463     -4.601
H25   5.166     0.374     -7.895
H26   5.555     1.748     -4.890
H27   4.486     3.605     -7.448

Bonds of each atom but hydrogen, with their lengths:
C1: C2 2.514, H12 2.046, H13 2.042
C2: C1 2.514, C3 2.824, H14 2.049
C3: C2 2.824, C4 2.866, O7 2.697, H15 2.067
C4: C3 2.866, O5 2.655, H16 2.069, H17 2.073
O5: C4 2.655, C6 2.662
C6: O5 2.662, H18 2.052, H19 2.067, H20 2.069
O7: C3 2.697, C8 2.581
C8: O7 2.581, C9 2.519, H21 2.044
C9: C8 2.519, C10 2.827, H22 2.045
C10: C9 2.827, C11 2.886, H23 2.066, H24 2.059
C11: C10 2.886, H25 2.060, H26 2.059, H27 2.059

Double bonds: C1=C2, C8=C9

SMILES: C=C[C@@H](COC)O/C=C\CC


atom  x (bohr)  y (bohr)  z (bohr)
O1    -2.466    6.622     -2.937
C2    -2.237    4.664     -1.843
O3    -4.052    3.652     -0.354
C4    -3.220    1.277     0.669
C5    -0.329    1.387     0.543
C6    0.978     -1.088    0.714
C7    1.249     -3.093    -0.864
C8    2.694     -4.935    0.494
C9    3.180     -3.908    2.785
O10   2.149     -1.563    2.963
C11   0.042     2.881     -1.870
F12   -0.237    1.331     -3.964
H13   -3.962    -0.253    -0.490
H14   -3.946    1.127     2.581
H15   0.342     2.572     2.093
H16   0.523     -3.229    -2.756
H17   3.287     -6.765    -0.158
H18   4.182     -4.563    4.424
H19   1.822     3.883     -2.037

Bonds of each atom but hydrogen, with their lengths:
O1: C2 2.255
C2: O1 2.255, O3 2.556, C11 2.894
O3: C2 2.556, C4 2.717
C4: O3 2.717, C5 2.896, H13 2.058, H14 2.051
C5: C4 2.896, C6 2.804, C11 2.862, H15 2.063
C6: C5 2.804, C7 2.566, O10 2.580
C7: C6 2.566, C8 2.707, H16 2.031
C8: C7 2.707, C9 2.557, H17 2.031
C9: C8 2.557, O10 2.568, H18 2.030
O10: C6 2.580, C9 2.568
C11: C2 2.894, C5 2.862, F12 2.620, H19 2.049
F12: C11 2.620

Double bond: O1=C2
Aromatic bonds: C6:C7, C6:O10, C7:C8, C8:C9, C9:O10

SMILES: O=C1OC[C@@H](c2ccco2)[C@H]1F


atom  x (bohr)  y (bohr)  z (bohr)
C1    -2.372    -1.876    -4.529
C2    -1.838    -1.082    -2.464
C3    -1.140    -0.106    -0.006
C4    -0.192    2.673     0.076
O5    -1.057    4.691     -0.463
N6    2.084     1.909     1.036
C7    1.550     -0.784    0.987
S8    1.840     -2.469    3.929
H9    -2.864    -2.568    -6.348
H10   -2.604    -0.458    1.395
H11   3.644     2.877     1.532
H12   2.671     -1.840    -0.377
H13   0.273     -0.969    5.232

Bonds of each atom but hydrogen, with their lengths:
C1: C2 2.276, H9 2.007
C2: C1 2.276, C3 2.735
C3: C2 2.735, C4 2.937, C7 2.946, H10 2.057
C4: C3 2.937, O5 2.261, N6 2.586
O5: C4 2.261
N6: C4 2.586, C7 2.746, H11 1.902
C7: C3 2.946, N6 2.746, S8 3.403, H12 2.057
S8: C7 3.403, H13 2.530

Double bond: C4=O5
Triple bond: C1#C2

SMILES: C#C[C@@H]1C(=O)N[C@H]1S